## Conformers, calculated (isolated molecules, atoms numbered as in the SMILES, hydrogens last, ±0.1 kcal/mol)

### CC(=O)N[C@@H]1CCCSS[C@@H]1N

{"conformer": "1", "shape": "C1-C2-N4-C5 178°; C2-N4-C5-C6 -78°; S10-C11-N12-H25 64°", "energy_above_the_lowest_kcal_per_mol": 0.00}
{"conformer": "2", "shape": "C1-C2-N4-C5 -169°; C2-N4-C5-C6 -146°; S10-C11-N12-H25 -47°", "energy_above_the_lowest_kcal_per_mol": 1.52}
{"conformer": "3", "shape": "C1-C2-N4-C5 178°; C2-N4-C5-C6 -73°; S10-C11-N12-H25 -52°", "energy_above_the_lowest_kcal_per_mol": 1.59}
{"conformer": "4", "shape": "C1-C2-N4-C5 172°; C2-N4-C5-C6 -78°; S10-C11-N12-H25 50°", "energy_above_the_lowest_kcal_per_mol": 2.45}
{"conformer": "5", "shape": "C1-C2-N4-C5 -170°; C2-N4-C5-C6 -141°; S10-C11-N12-H25 78°; hydrogen bond N12-H···O3 2.29 Å", "energy_above_the_lowest_kcal_per_mol": 2.83}

### CC(=O)N[C@@H]1CCCc2c1ccc1c2CCN1

{"conformer": "1", "shape": "C1-C2-N4-C5 -176°; C2-N4-C5-C6 -79°", "energy_above_the_lowest_kcal_per_mol": 0.00}
{"conformer": "2", "shape": "C1-C2-N4-C5 -176°; C2-N4-C5-C6 -80°", "energy_above_the_lowest_kcal_per_mol": 0.02}
{"conformer": "3", "shape": "C1-C2-N4-C5 176°; C2-N4-C5-C6 -81°", "energy_above_the_lowest_kcal_per_mol": 0.59}
{"conformer": "4", "shape": "C1-C2-N4-C5 177°; C2-N4-C5-C6 -82°", "energy_above_the_lowest_kcal_per_mol": 0.69}
{"conformer": "5", "shape": "C1-C2-N4-C5 179°; C2-N4-C5-C6 -85°", "energy_above_the_lowest_kcal_per_mol": 0.75}

### CC(=O)N[C@@H]1CCCc2scnc21

{"conformer": "1", "shape": "C1-C2-N4-C5 -170°; C2-N4-C5-C6 -76°", "energy_above_the_lowest_kcal_per_mol": 0.00}
{"conformer": "2", "shape": "C1-C2-N4-C5 -171°; C2-N4-C5-C6 -79°", "energy_above_the_lowest_kcal_per_mol": 0.67}
{"conformer": "3", "shape": "C1-C2-N4-C5 165°; C2-N4-C5-C6 72°", "energy_above_the_lowest_kcal_per_mol": 2.22}
{"conformer": "4", "shape": "C1-C2-N4-C5 17°; C2-N4-C5-C6 -151°", "energy_above_the_lowest_kcal_per_mol": 3.62}